Bond lengths and angles of NC/C=C/C=N/c1ccco1, calculated (gas phase, atoms numbered as in the SMILES, hydrogens last):

bond: length (Å)
N1-C2: 1.452
C2-C3: 1.502
C3=C4: 1.339
C4-C5: 1.447
C5=N6: 1.286
N6-C7: 1.370
C7:C8: 1.362
C8:C9: 1.428
C9:C10: 1.356
C10:O11: 1.360
O11:C7: 1.370

angle: value (degrees)
N1-C2-C3: 117.6
C2-C3-C4: 125.6
C3-C4-C5: 122.0
C4-C5-N6: 120.4
C5-N6-C7: 119.4
N6-C7-C8: 129.2
N6-C7-O11: 120.8
C8-C7-O11: 110.0
C7-C8-C9: 106.4
C8-C9-C10: 106.1
C9-C10-O11: 110.9
C10-O11-C7: 106.6